# Calculated tautomeric equilibria (gas phase, 298.15 K, from a machine-learned potential, ±1.5 kJ/mol)

tautomer A	tautomer B	ΔH (A to B) (kJ/mol)	ΔG (A to B) (kJ/mol)
C=C(O)OC(C)N=O	CC(=O)OC(C)N=O	-115.0	-116.2
C=C(O)OC(C)=NO	CC(=O)OC(C)N=O	-36.1	-36.5
CC(=O)OC(C)=NO	CC(=O)OC(C)N=O	60.5	61.7
C=C(O)OCC(=N)NO	CC(=O)OCC(N)N=O	-49.5	-58.1
C=C(O)OCC(N)=NO	CC(=O)OCC(N)N=O	-4.4	-8.5
C=C(O)OCC(N)N=O	CC(=O)OCC(N)N=O	-101.8	-104.7
CC(=O)OCC(N)=NO	CC(=O)OCC(N)N=O	109.7	106.1
C=C(O)OCC=NO	CC(=O)OCCN=O	-49.7	-52.0
C=C(O)OCCN=O	CC(=O)OCCN=O	-108.6	-110.3
CC(=O)OCC=NO	CC(=O)OCCN=O	59.9	59.4